Reaction enthalpies from bond strengths (computed, gas phase, 298.15 K, bond dissociation enthalpies in kJ/mol, from a machine-learned potential, ±1.9 kJ/mol):

Nc1cnnnc1 + ammonia (N) → hydrazine (NN) + c1cnnnc1; broken N-C in Nc1cnnnc1 441, N-H in ammonia (N) 449; formed N-N in hydrazine (NN) 274, C-H in c1cnnnc1 465; ΔH 890 - 739 = 151 kJ/mol

Nc1cnns1 + bromine (BrBr) → Nc1snnc1Br + hydrogen bromide (Br); broken C-H in Nc1cnns1 488, Br-Br in bromine (BrBr) 192; formed C-Br in Nc1snnc1Br 355, H-Br in hydrogen bromide (Br) 365; ΔH 680 - 720 = -40 kJ/mol